## Interaction energies of CSCP(C)C and trimethylamine (CN(C)C), S···C, calculated (isolated molecules, molecules kept rigid in the shapes that they have in contact, zero with the same shapes far apart, ±0.004 eV)

distance (Å)  energy (eV)
3.38          -0.126
3.58          -0.204
3.78          -0.222
3.98          -0.211
4.18          -0.188
4.48          -0.150
4.78          -0.115
5.28          -0.071
5.78          -0.044
6.78          -0.017
7.78          -0.008
9.78          -0.002